# Geometry and vibrations of C=C(C)[C@H]1C[N@@]1O, C5H9NO (calculated, gas phase, Å, at the energy minimum)

16
C=C(C)[C@H]1C[N@@]1O
H -1.211 -0.082 1.775
H -2.064 -1.270 0.785
H -1.369 0.644 -2.260
C -1.606 0.062 -1.379
N 1.812 0.225 -0.370
O 1.740 -1.171 -0.032
C 0.453 0.850 -0.375
H 1.143 0.415 1.663
C -1.120 -0.745 0.913
H 1.905 1.921 0.949
H -0.341 -1.472 1.136
H 0.424 1.657 -1.095
C 1.369 0.999 0.783
H 2.181 -1.571 -0.785
C -0.788 0.036 -0.322
H -2.530 -0.498 -1.384

Vibrational wavenumbers, cm⁻¹: 76, 185, 201, 213, 256, 380, 410, 429, 518, 609, 709, 732, 783, 857, 918, 940, 1001, 1012, 1054, 1070, 1105, 1128, 1169, 1246, 1325, 1376, 1398, 1420, 1457, 1488, 1498, 1514, 1692, 3039, 3111, 3138, 3140, 3146, 3165, 3236, 3238, 3836
Zero-point energy: 354 kJ/mol
Entropy at 298.15 K (vibrations below 60 cm^-1 counted as 60): 355.2 J/(mol K)
Rotational constants (GHz): 4.198, 2.068, 1.938